## Computed reaction enthalpies from bond strengths (gas phase, 298.15 K, bond dissociation enthalpies in kJ/mol, from a machine-learned potential, ±2 kJ/mol)

CC(=O)CSCC(=O)O + O -> O=C(O)O + CSCC(C)=O: ΔH -11 kJ/mol
  broken: C-C in CC(=O)CSCC(=O)O 354, O-H in O 496
  formed: C-O in O=C(O)O 465, C-H in CSCC(C)=O 396